# Computed geometry and vibrations (isolated molecules, Å, at the energy minimum)

## COC(C[C@H]1CO1)(OC)c1ccncc1, C11H15NO3

30
COC(C[C@H]1CO1)(OC)c1ccncc1
H -1.0294 -1.6043 0.8117
H 3.5532 0.0565 -0.1291
H -1.3438 3.9647 -0.5782
H 0.4895 2.3518 -0.1112
C -1.5090 2.9019 -0.6998
H 0.7112 -1.7715 -3.2695
C 0.1534 -0.9780 3.5112
C 0.6931 -0.9064 -2.6142
H -2.2155 -0.7851 -1.1955
H -0.5317 0.5942 2.1549
C -2.9429 1.2344 -1.2708
C -0.0069 -0.3541 2.2002
H 2.6852 -0.8890 1.0950
O 1.2411 -0.2794 2.8996
C -0.0304 -1.1911 0.9561
H 0.6572 -2.0299 1.0662
O 1.5542 0.2583 -0.2193
C 0.3307 -0.4152 -0.3136
C -1.9856 0.2588 -1.0313
H 0.2782 -2.0527 3.5671
H -0.0449 -0.1896 -2.9781
O 0.3481 -1.3969 -1.3260
H -3.9319 0.9547 -1.6106
N -2.7265 2.5441 -1.1105
C -0.4792 2.0033 -0.4343
H 2.7050 -1.4297 -0.6074
C -0.7188 0.6462 -0.6029
H 1.6736 -0.4312 -2.6053
H -0.2595 -0.5000 4.3897
C 2.6822 -0.5647 0.0559

Frequencies (harmonic, cm-1): 43, 55, 73, 101, 115, 133, 156, 169, 175, 228, 248, 292, 303, 354, 357, 383, 388, 446, 487, 525, 639, 666, 676, 741, 770, 793, 842, 871, 893, 901, 958, 987, 998, 1008, 1008, 1025, 1089, 1095, 1099, 1108, 1118, 1146, 1161, 1174, 1180, 1189, 1195, 1215, 1227, 1240, 1251, 1271, 1292, 1328, 1332, 1354, 1439, 1459, 1469, 1473, 1481, 1499, 1506, 1521, 1528, 1533, 1537, 1609, 1646, 3032, 3041, 3060, 3102, 3109, 3110, 3122, 3140, 3150, 3151, 3171, 3175, 3196, 3205, 3225
Zero-point energy: 655.3 kJ/mol
Entropy at 298.15 K (vibrations below 60 cm^-1 counted as 60): 505.3 J/(mol K)
Rotational constants (GHz): 0.833, 0.487, 0.388

## COC(CC=O)(OC)C1CCC1, C9H16O3

28
COC(CC=O)(OC)C1CCC1
O 1.6723 -0.5410 0.4165
C -2.0746 -0.0854 -0.3811
H 1.6233 0.9720 1.8397
H -1.1550 0.1516 2.5721
H -1.9415 0.7967 -1.0062
O 0.5899 1.3416 -0.4129
C 1.7103 1.8577 -1.1112
H -3.4185 1.1380 0.9663
H 2.7824 -0.3528 2.0873
H -0.9974 1.5207 1.4479
H 1.0572 -0.6167 2.4023
C 0.4153 -2.2420 -1.5202
H 1.6120 1.7110 -2.1881
C -2.7408 0.2881 0.9599
O -0.4592 -2.8490 -2.0924
H -3.2399 -0.5703 1.4065
H 1.1243 -2.7648 -0.8579
C 1.7762 -0.1046 1.7626
H 1.7344 2.9230 -0.9022
C -0.7746 -0.3818 0.4012
C -1.3303 0.4907 1.5535
H 1.6156 -0.5921 -2.0595
H -0.1320 -0.3489 -2.3189
H -0.7489 -1.4323 0.7008
H -2.5013 -0.8934 -0.9705
H 2.6368 1.3990 -0.7657
C 0.5452 -0.0579 -0.2843
C 0.6188 -0.7572 -1.6456

Frequencies (harmonic, cm-1): 57, 65, 94, 103, 121, 129, 155, 190, 210, 228, 246, 279, 333, 365, 394, 450, 485, 556, 624, 654, 731, 790, 849, 860, 919, 945, 952, 971, 990, 1029, 1059, 1085, 1104, 1119, 1156, 1182, 1183, 1189, 1199, 1212, 1224, 1228, 1255, 1265, 1265, 1277, 1290, 1297, 1326, 1398, 1416, 1463, 1469, 1478, 1483, 1492, 1505, 1510, 1517, 1520, 1525, 1773, 2964, 3027, 3034, 3053, 3056, 3068, 3069, 3076, 3098, 3105, 3120, 3133, 3134, 3143, 3144, 3144
Zero-point energy: 637.6 kJ/mol
Entropy at 298.15 K (vibrations below 60 cm^-1 counted as 60): 479.3 J/(mol K)
Rotational constants (GHz): 0.936, 0.909, 0.646

## COC(CC=O)(OC)OC(C)=O, C7H12O5

24
COC(CC=O)(OC)OC(C)=O
H -1.3990 2.1507 -0.3477
C -2.0395 1.3387 -0.6890
O -0.0265 -0.1648 -1.5801
C -0.1761 -1.6521 0.3294
C 1.4585 1.9583 2.1473
H -0.6465 -1.6694 1.3103
C 1.2952 -0.5583 -1.9375
O -0.2750 -3.5997 -1.0554
H -1.9139 -2.4672 -0.7816
H 1.3355 2.1833 3.2004
H -3.0589 1.5172 -0.3652
O -0.2404 0.2950 2.4991
H 1.3079 2.8510 1.5452
C -0.3482 -0.2499 -0.2353
H 2.4699 1.6009 1.9617
H 0.8769 -1.9041 0.4295
H 1.4344 -1.6317 -1.8109
C 0.4784 0.8945 1.7478
C -0.8480 -2.6505 -0.5761
H 2.0339 -0.0115 -1.3547
H 1.4021 -0.3063 -2.9871
O -1.6603 0.1038 -0.0835
H -1.9950 1.2699 -1.7726
O 0.5347 0.7020 0.4060

Frequencies (harmonic, cm-1): 52, 62, 70, 79, 90, 105, 120, 151, 168, 194, 227, 265, 301, 322, 380, 411, 464, 504, 561, 597, 639, 706, 772, 850, 928, 960, 974, 1032, 1062, 1071, 1100, 1105, 1162, 1187, 1193, 1214, 1223, 1256, 1285, 1305, 1336, 1408, 1419, 1470, 1479, 1480, 1485, 1488, 1500, 1515, 1521, 1523, 1776, 1812, 2979, 3046, 3054, 3065, 3090, 3124, 3135, 3140, 3154, 3162, 3168, 3182
Zero-point energy: 506.4 kJ/mol
Entropy at 298.15 K (vibrations below 60 cm^-1 counted as 60): 499.6 J/(mol K)
Rotational constants (GHz): 1.302, 0.659, 0.628

## COC(CC=O)(OC)[Si](C)(C)C, C8H18O3Si

30
COC(CC=O)(OC)[Si](C)(C)C
H -1.4410 1.9998 1.5022
O 0.2786 -1.4255 -1.0392
H 1.7813 2.0021 -1.1812
O -1.2801 -1.0295 0.6606
H -1.8358 -0.5743 -1.9607
H 1.4893 -3.0269 -0.8629
H 2.0463 -1.6091 0.0427
C 1.1693 -2.1911 -0.2474
C -1.3077 0.2210 -1.4271
C -0.5305 2.3094 0.9877
H 0.6771 -2.5664 0.6502
H 2.6241 0.5199 -0.7262
O -0.5839 2.1353 -2.6705
C 1.1204 0.1081 2.2988
H 0.2720 0.3421 -2.9739
C -2.2519 -1.9556 0.1943
H 0.2755 -0.3701 2.7935
H -2.5995 -2.4977 1.0690
Si 0.5842 0.8487 0.6717
H -2.0273 0.9094 -0.9894
H 1.4950 0.8980 2.9524
H 2.7452 1.9536 0.2902
H -3.0999 -1.4473 -0.2674
H -1.8172 -2.6570 -0.5185
H 1.9115 -0.6317 2.1845
C -0.4729 0.9532 -2.4398
C -0.4584 -0.4384 -0.3322
H -0.0216 3.0400 1.6189
C 2.0670 1.3733 -0.3384
H -0.8091 2.8063 0.0579

Frequencies (harmonic, cm-1): 56, 68, 80, 101, 121, 126, 135, 144, 162, 177, 180, 198, 205, 212, 223, 233, 254, 280, 304, 355, 385, 432, 476, 590, 633, 669, 693, 702, 707, 770, 773, 850, 863, 869, 872, 922, 951, 1038, 1084, 1111, 1142, 1153, 1178, 1185, 1214, 1220, 1278, 1287, 1290, 1298, 1309, 1416, 1457, 1459, 1462, 1465, 1467, 1470, 1472, 1477, 1483, 1505, 1508, 1518, 1524, 1768, 2971, 3026, 3026, 3027, 3031, 3034, 3040, 3096, 3098, 3109, 3110, 3115, 3120, 3125, 3131, 3132, 3142, 3142
Zero-point energy: 660.9 kJ/mol
Entropy at 298.15 K (vibrations below 60 cm^-1 counted as 60): 545.5 J/(mol K)
Rotational constants (GHz): 0.844, 0.770, 0.603

## COC(CC=O)(OC)c1ccco1, C9H12O4

25
COC(CC=O)(OC)c1ccco1
C -1.1380 1.3778 0.4441
O 1.0021 1.3480 -0.4598
H -0.7219 -3.6466 -2.0032
C 2.1902 0.7044 -0.9011
H 0.2493 -2.5169 0.3162
O 0.5982 -0.0875 1.3344
H 2.8388 1.4936 -1.2674
H -0.8269 2.2989 0.9303
H 1.9802 0.0010 -1.7080
H 2.6784 0.1750 -0.0830
O -2.5512 1.0964 2.3533
H -2.5047 -0.3074 0.9189
C -0.1516 -2.0197 -0.5477
H 1.5499 0.2718 3.0710
H -1.4813 -1.5034 -3.5172
C -0.6581 -2.6025 -1.7550
C 0.9923 0.8439 2.3363
C 0.0787 0.4945 0.1655
O -0.8227 -0.3814 -1.9098
C -0.2744 -0.6788 -0.6999
H -1.5924 1.6241 -0.5167
C -2.1445 0.6627 1.3020
H 1.6298 1.6213 1.9169
H 0.1264 1.2987 2.8179
C -1.0463 -1.5678 -2.5377

Frequencies (harmonic, cm-1): 52, 58, 72, 89, 122, 130, 140, 169, 186, 235, 297, 300, 357, 381, 404, 450, 506, 610, 616, 692, 721, 755, 816, 842, 889, 897, 904, 947, 984, 1024, 1063, 1084, 1097, 1117, 1138, 1165, 1183, 1186, 1193, 1218, 1226, 1247, 1264, 1310, 1332, 1419, 1426, 1468, 1472, 1481, 1500, 1510, 1517, 1528, 1546, 1640, 1778, 2949, 3033, 3039, 3070, 3103, 3114, 3142, 3154, 3155, 3264, 3282, 3294
Zero-point energy: 528.5 kJ/mol
Entropy at 298.15 K (vibrations below 60 cm^-1 counted as 60): 484.1 J/(mol K)
Rotational constants (GHz): 1.096, 0.691, 0.542

## COC(CC=O)OC, C5H10O3

18
COC(CC=O)OC
O 0.5624 -0.5451 -1.2597
C -0.1866 2.2490 1.0079
C 0.0845 -1.0266 1.5326
O 0.2140 2.5395 2.1084
H 0.8331 2.0216 -0.8424
H -1.1765 2.5997 0.6642
C -0.1488 -1.5835 -1.9132
H -0.9630 -1.1725 -2.5154
H -0.4822 -1.7092 2.1577
C 0.5841 1.4108 0.0277
H 0.5228 -0.2492 2.1597
O -0.8435 -0.4813 0.6018
H 0.5604 -2.0888 -2.5605
H -1.1233 0.5940 -1.0262
C -0.2602 0.2410 -0.4510
H 1.5094 1.0652 0.4824
H -0.5633 -2.2910 -1.1954
H 0.8767 -1.5735 1.0212

Frequencies (harmonic, cm-1): 67, 86, 103, 133, 170, 178, 230, 304, 321, 394, 476, 586, 647, 782, 892, 984, 1023, 1058, 1117, 1142, 1171, 1187, 1191, 1217, 1230, 1252, 1293, 1403, 1419, 1428, 1468, 1475, 1485, 1498, 1511, 1519, 1527, 1784, 2929, 3016, 3020, 3033, 3060, 3094, 3105, 3138, 3152, 3155
Zero-point energy: 397.5 kJ/mol
Entropy at 298.15 K (vibrations below 60 cm^-1 counted as 60): 402.0 J/(mol K)
Rotational constants (GHz): 3.889, 1.269, 1.071